Calculated bond dissociation enthalpy by substituent (isolated molecules, 298.15 K, from a machine-learned potential, ±1.8 kJ/mol):

{"substituent": "phenyl", "molecule": "[N-]=[N+]=NCCCc1ccccc1", "product": "[CH2]CN=[N+]=[N-] + [CH2]c1ccccc1", "bond_dissociation_enthalpy_kj_per_mol": 332}
{"substituent": "cyclopropyl", "molecule": "[N-]=[N+]=NCCCC1CC1", "product": "[CH2]CN=[N+]=[N-] + [CH2]C1CC1", "bond_dissociation_enthalpy_kj_per_mol": 367}
{"substituent": "methoxy", "molecule": "COCCCN=[N+]=[N-]", "product": "[CH2]OC + [CH2]CN=[N+]=[N-]", "bond_dissociation_enthalpy_kj_per_mol": 372}
{"substituent": "isopropyl", "molecule": "CC(C)CCCN=[N+]=[N-]", "product": "[CH2]C(C)C + [CH2]CN=[N+]=[N-]", "bond_dissociation_enthalpy_kj_per_mol": 377}
{"substituent": "ethyl", "molecule": "CCCCCN=[N+]=[N-]", "product": "[CH2]CC + [CH2]CN=[N+]=[N-]", "bond_dissociation_enthalpy_kj_per_mol": 377}
{"substituent": "H", "molecule": "CCCN=[N+]=[N-]", "product": "[CH3] + [CH2]CN=[N+]=[N-]", "bond_dissociation_enthalpy_kj_per_mol": 380}
{"substituent": "acetoxy", "molecule": "CC(=O)OCCCN=[N+]=[N-]", "product": "[CH2]OC(C)=O + [CH2]CN=[N+]=[N-]", "bond_dissociation_enthalpy_kj_per_mol": 380}
{"substituent": "bromo", "molecule": "[N-]=[N+]=NCCCBr", "product": "[CH2]CN=[N+]=[N-] + [CH2]Br", "bond_dissociation_enthalpy_kj_per_mol": 382}